**Calculated proton affinities (isolated molecules, 298.15 K, from a machine-learned potential, ±2 kJ/mol)**

CC(=O)OC(C)(C)CF

ion formed: atom; proton affinity (kJ/mol)
CC(=[OH+])OC(C)(C)CF: O; 855.4
CC(=O)[OH+]C(C)(C)CF: O; 773.1

CC(=O)OC(C)(C)CN

CC(=O)OC(C)(C)C[NH3+]: N; 958.7
CC(=[OH+])OC(C)(C)CN: O; 865.1

CC(=O)OC(C)(C)CS

CC(=[OH+])OC(C)(C)CS: O; 847.3
CC(=O)OC(C)(C)C[SH2+]: S; 820.3
CC(=O)[OH+]C(C)(C)CS: O; 787.3

CC(=O)OCC(C)(C)F

CC(=[OH+])OCC(C)(C)F: O; 848.4
CC(=O)[OH+]CC(C)(C)F: O; 767.6

CC(=O)OCC(C)(C)O

CC(=[OH+])OCC(C)(C)O: O; 882.9
CC(=O)[OH+]CC(C)(C)O: O; 795.1

CC(=O)OCC(C)(C)S

CC(=[OH+])OCC(C)(C)S: O; 835.2
CC(=O)OCC(C)(C)[SH2+]: S; 813.9
CC(=O)[OH+]CC(C)(C)S: O; 772.3

CC(C)(Br)CC#N

CC(C)(Br)CC#[NH+]: N; 792.2

CC(C)(Br)CC(=O)O

CC(C)(Br)CC(O)=[OH+]: O; 826.8
CC(C)(Br)CC(=O)[OH2+]: O; 748.6

CC(C)(Br)CC(N)=O

CC(C)(Br)CC(N)=[OH+]: O; 891.8

CC(C)(Br)CC=O

CC(C)(Br)CC=[OH+]: O; 807.5

CC(C)(Br)CCO

CC(C)(Br)CC[OH2+]: O; 825.9

CC(C)(Br)CO

CC(C)(Br)C[OH2+]: O; 784.4